## Vibrations of NC[C@H](CCO)CCc1ccccc1, C12H19NO (computed, gas phase, harmonic)

Harmonic vibrations (cm^-1): 21, 35, 41, 74, 103, 156, 170, 216, 263, 285, 296, 320, 365, 404, 411, 434, 456, 500, 524, 584, 629, 711, 747, 765, 775, 806, 850, 860, 876, 916, 928, 948, 968, 987, 1003, 1004, 1010, 1020, 1050, 1059, 1089, 1094, 1108, 1132, 1142, 1169, 1173, 1187, 1199, 1228, 1235, 1281, 1294, 1317, 1329, 1346, 1349, 1362, 1379, 1397, 1406, 1411, 1434, 1471, 1486, 1487, 1503, 1508, 1513, 1521, 1533, 1632, 1653, 1654, 2976, 2993, 3001, 3016, 3021, 3045, 3058, 3066, 3072, 3080, 3096, 3164, 3169, 3185, 3194, 3206, 3499, 3548, 3583
Zero-point energy: 185.2 kcal/mol
Entropy at 298.15 K (vibrations below 60 cm^-1 counted as 60): 493.8 J/(mol K)
Rotational constants (GHz): 1.098, 0.361, 0.344